Calculated isomers (gas phase, 298.15 K)

C9H9NO3 (±0.2 kcal/mol):

isomer	relative enthalpy (kcal/mol)
NC(=O)/C=C/C(=O)Cc1ccco1	0.0
NC(=O)/C=C\C(=O)Cc1ccco1	2.0

C7H13N2OP (±0.5 kcal/mol):

isomer	relative enthalpy (kcal/mol)
C[P@](CCCO)c1c[nH]cn1	0.0
CP(C)CC(=N)OCCC#N	6.3
CP(C)CCOc1cc[nH]n1	17.9

C13H15ClO (±0.2 kcal/mol):

isomer	relative enthalpy (kcal/mol)
OCC[C@H]1C[C@@H]1/C=C/c1ccc(Cl)cc1	0.0
OCC[C@H]1C[C@H]1/C=C/c1ccc(Cl)cc1	0.8
OCC[C@H]1C[C@@H]1/C=C\c1ccc(Cl)cc1	1.7
OCC[C@H]1C[C@H]1/C=C\c1ccc(Cl)cc1	2.3

C9H16N2O5 (±0.3 kcal/mol):

isomer	relative enthalpy (kcal/mol)
O=C(O)OC[C@H]1CN[C@H]2NCO[C@H]2[C@H]1CO	0.0
O=C(O)OC[C@H]1CN[C@H]2NCO[C@H]2[C@@H]1CO	0.8
O=C(O)OC[C@H]1CN[C@H]2NCO[C@@H]2[C@@H]1CO	6.0
O=C(O)OC[C@H]1CN[C@@H]2NCO[C@H]2[C@H]1CO	6.9

C8H9NS (±0.5 kcal/mol):

isomer	relative enthalpy (kcal/mol)
CC(C)c1cscc1C#N	0.0
CC(C)c1ccc(C#N)s1	1.2
CCc1ccc(CC#N)s1	3.9
C=Cc1cnccc1SC	11.9
C=Cc1cncc(SC)c1	12.9
C=Cc1ccncc1SC	12.9
Sc1ccncc1C1CC1	17.3
Sc1cnccc1C1CC1	17.7
Sc1cncc(C2CC2)c1	18.5
C#CCc1ccc(CN)s1	42.9
C#Cc1cscc1N(C)C	49.2
C#Cc1ccc(N(C)C)s1	49.3

C11H18O3 (±0.2 kcal/mol):

isomer	relative enthalpy (kcal/mol)
CC(C)(C)[C@H]1CCC(=O)[C@@H](C(=O)O)C1	0.0
CC(C)(C)[C@H]1CCC(=O)[C@H](C(=O)O)C1	1.0

C15H21NOS (±0.8 kcal/mol):

isomer	relative enthalpy (kcal/mol)
Cc1cc(S[C@H]2CCCC[C@@H]2C)cc(C(N)=O)c1	0.0
CS[C@H]1CC[C@@H](C(N)=O)C[C@H]1Cc1ccccc1	3.4
Cc1ccccc1/N=C/[C@H]1[C@@H](C)CCS[C@]1(C)O	24.2
O[C@H]1SCCCC[C@H]1C[C@@H]1Cc2cccnc2C1	24.6
c1ccc(CO[C@H]2CC[C@@H]3CSCC[C@H]3C2)nc1	25.3
c1ccc(CS[C@]23CCCO[C@@H]2CCCN3)cc1	28.7

C10H18O (±0.2 kcal/mol):

isomer	relative enthalpy (kcal/mol)
COC[C@H]1CC[C@@H]1C1CCC1	0.0
COC[C@H]1CC[C@H]1C1CCC1	0.9